Geometry of OCCCC(=S)OCC1CCC1, C9H16O2S (computed, isolated molecules, Å, at the energy minimum):

28
OCCCC(=S)OCC1CCC1
H 1.798 -2.956 1.358
O -2.350 1.661 0.600
C -1.068 1.556 -2.071
H 3.866 -1.101 2.381
H 1.703 -2.186 2.950
C -2.949 0.931 -0.458
H -0.633 2.303 -1.407
H -1.424 1.409 0.626
H 3.537 -1.305 0.658
H 1.466 -1.274 -0.687
C 1.854 -2.006 1.888
C 3.084 -1.106 1.627
S -0.244 -0.955 -2.916
C -2.581 1.471 -1.832
H -0.124 -1.873 -0.210
H 2.295 0.859 0.806
H -2.685 -0.129 -0.388
C 0.947 -0.859 1.377
C 2.133 0.113 1.582
C 0.591 -1.061 -0.071
H -3.027 0.826 -2.592
H -2.998 2.471 -1.952
H -0.879 1.848 -3.101
H 0.045 -0.657 1.954
C -0.399 0.237 -1.815
H -4.025 1.009 -0.313
O -0.007 0.162 -0.539
H 2.073 0.612 2.546

Rotational constants (GHz): 1.155, 0.473, 0.377